# Conformers (computed, gas phase, atoms numbered as in the SMILES, hydrogens last, ±0.1 kcal/mol)

## C[Si](C)(C)/C=C/N(O)c1nonc1CN

conformer,shape,relative energy (kcal/mol)
1,C1-Si2-C5-C6 -122°; C5-C6-N7-O8 12°; C6-N7-O8-H27 -138°; C6-N7-C9-N10 10°; N12-C13-C14-N15 133°; hydrogen bond O8-H···N15 1.89 Å,0.00
2,C1-Si2-C5-C6 119°; C5-C6-N7-O8 -13°; C6-N7-O8-H27 160°; C6-N7-C9-N10 12°; N12-C13-C14-N15 130°; hydrogen bond O8-H···N15 1.86 Å,2.16
3,C1-Si2-C5-C6 122°; C5-C6-N7-O8 -11°; C6-N7-O8-H27 96°; C6-N7-C9-N10 -10°; N12-C13-C14-N15 100°,4.09
4,C1-Si2-C5-C6 0°; C5-C6-N7-O8 -10°; C6-N7-O8-H27 -57°; C6-N7-C9-N10 -6°; N12-C13-C14-N15 -122°,4.36

## C[Si](C)(C)/C=C\N(O)c1nonc1CN

conformer,shape,relative energy (kcal/mol)
1,C1-Si2-C5-C6 -175°; C5-C6-N7-O8 -14°; C6-N7-O8-H27 137°; C6-N7-C9-N10 -8°; N12-C13-C14-N15 -134°; hydrogen bond O8-H···N15 1.86 Å,0.00
2,C1-Si2-C5-C6 18°; C5-C6-N7-O8 -173°; C6-N7-O8-H27 157°; C6-N7-C9-N10 10°; N12-C13-C14-N15 128°; hydrogen bond O8-H···N15 1.88 Å,4.28
3,C1-Si2-C5-C6 -171°; C5-C6-N7-O8 -18°; C6-N7-O8-H27 -58°; C6-N7-C9-N10 -8°; N12-C13-C14-N15 -122°,4.82
4,C1-Si2-C5-C6 -54°; C5-C6-N7-O8 -17°; C6-N7-O8-H27 -58°; C6-N7-C9-N10 -5°; N12-C13-C14-N15 -9°,5.67

## C[Si](C)(C)/C=C/c1ccc2cnccc2c1

conformer,shape,relative energy (kcal/mol)
1,C1-Si2-C5-C6 3°; C5-C6-C7-C8 3°,0.00
2,C1-Si2-C5-C6 118°; C5-C6-C7-C8 159°,0.79